Conformers of CC(C)(C)c1cc(Nc2nnsc2CN)ncn1 (calculated, gas phase, atoms numbered as in the SMILES, hydrogens last, machine-learned potential, ±0.004 eV):

conformer	shape	energy above the lowest (eV)
1	C1-C2-C5-C6 57°; C6-C7-N8-C9 -3°; C7-N8-C9-N10 -14°; S12-C13-C14-N15 -134°; C13-C14-N15-H32 69°; hydrogen bond N8-H···N15 2.19 Å	0.000
2	C1-C2-C5-C6 119°; C6-C7-N8-C9 -167°; C7-N8-C9-N10 126°; S12-C13-C14-N15 23°; C13-C14-N15-H32 73°	0.009
3	C1-C2-C5-C6 0°; C6-C7-N8-C9 4°; C7-N8-C9-N10 -15°; S12-C13-C14-N15 20°; C13-C14-N15-H32 73°	0.052
4	C1-C2-C5-C6 -175°; C6-C7-N8-C9 165°; C7-N8-C9-N10 -122°; S12-C13-C14-N15 76°; C13-C14-N15-H32 55°	0.066
5	C1-C2-C5-C6 -1°; C6-C7-N8-C9 5°; C7-N8-C9-N10 117°; S12-C13-C14-N15 121°; C13-C14-N15-H32 -60°	0.082